# Conformers of NN(/C=N\c1ncsn1)c1cnc(/C=N\O)o1, calculated (gas phase, atoms numbered as in the SMILES, hydrogens last, ±0.4 kJ/mol)

conformer  shape                                                                                                                                                        energy above the lowest (kJ/mol)
1          H18-N1-N2-C3 116°; N1-N2-C3-N4 -172°; C3-N4-C5-N6 59°; N1-N2-C10-C11 -122°; N12-C13-C14-N15 -2°; hydrogen bond O16-H···N12 1.81 Å                            0.0
2          H18-N1-N2-C3 -60°; N1-N2-C3-N4 3°; C3-N4-C5-N6 71°; N1-N2-C10-C11 -1°; N12-C13-C14-N15 1°; hydrogen bond N1-H···N6 2.28 Å; hydrogen bond O16-H···N12 1.83 Å  1.2
3          H18-N1-N2-C3 54°; N1-N2-C3-N4 9°; C3-N4-C5-N6 -139°; N1-N2-C10-C11 1°; N12-C13-C14-N15 179°; hydrogen bond N1-H···N9 2.11 Å                                  3.3
4          H18-N1-N2-C3 -60°; N1-N2-C3-N4 2°; C3-N4-C5-N6 72°; N1-N2-C10-C11 0°; N12-C13-C14-N15 179°; hydrogen bond N1-H···N6 2.29 Å                                   5.5